Conformers (calculated, isolated molecules, atoms numbered as in the SMILES, hydrogens last, ±0.1 kcal/mol):

C#CN(C(=O)O)S(C)(=O)=O

| conformer | shape | relative energy (kcal/mol) |
| --- | --- | --- |
| 1 | C2-N3-C4-O5 2°; N3-C4-O6-H12 -3°; C2-N3-S7-C8 72°; hydrogen bond O6-H···O9 1.70 Å | 0.00 |
| 2 | C2-N3-C4-O5 -171°; N3-C4-O6-H12 -179°; C2-N3-S7-C8 116° | 0.18 |
| 3 | C2-N3-C4-O5 174°; N3-C4-O6-H12 -2°; C2-N3-S7-C8 -121° | 1.37 |
| 4 | C2-N3-C4-O5 8°; N3-C4-O6-H12 -177°; C2-N3-S7-C8 110° | 1.66 |

C#CN(C(=O)O)[S@@](C)=O

| conformer | shape | relative energy (kcal/mol) |
| --- | --- | --- |
| 1 | C2-N3-C4-O5 8°; N3-C4-O6-H11 179°; C2-N3-S7-C8 -46° | 0.00 |
| 2 | C2-N3-C4-O5 3°; N3-C4-O6-H11 -7°; C2-N3-S7-C8 90°; hydrogen bond O6-H···O9 1.71 Å | 0.10 |
| 3 | C2-N3-C4-O5 170°; N3-C4-O6-H11 179°; C2-N3-S7-C8 -90° | 0.20 |
| 4 | C2-N3-C4-O5 175°; N3-C4-O6-H11 -1°; C2-N3-S7-C8 -101° | 1.59 |

C#CN(C(=O)O)[N+](=O)[O-]

| conformer | shape | relative energy (kcal/mol) |
| --- | --- | --- |
| 1 | C2-N3-C4-O5 0°; N3-C4-O6-H11 0°; C2-N3-N7-O8 -180°; hydrogen bond O6-H···O8 1.66 Å | 0.00 |
| 2 | C2-N3-C4-O5 180°; N3-C4-O6-H11 -180°; C2-N3-N7-O8 180° | 3.37 |
| 3 | C2-N3-C4-O5 -13°; N3-C4-O6-H11 -179°; C2-N3-N7-O8 -16° | 3.58 |
| 4 | C2-N3-C4-O5 -180°; N3-C4-O6-H11 0°; C2-N3-N7-O8 1° | 5.74 |

C#CN(C(C)=O)C(=O)O

| conformer | shape | relative energy (kcal/mol) |
| --- | --- | --- |
| 1 | C2-N3-C4-C5 0°; C2-N3-C7-O8 0°; N3-C7-O9-H14 0°; hydrogen bond O9-H···O6 1.63 Å | 0.00 |
| 2 | C2-N3-C4-C5 -180°; C2-N3-C7-O8 -179°; N3-C7-O9-H14 -180° | 4.65 |
| 3 | C2-N3-C4-C5 -180°; C2-N3-C7-O8 -180°; N3-C7-O9-H14 0° | 5.48 |
| 4 | C2-N3-C4-C5 9°; C2-N3-C7-O8 7°; N3-C7-O9-H14 179° | 7.15 |